**Bond dissociation enthalpies of c1cc2ccc(C3CC3)cc2[nH]1, computed (gas phase, 298.15 K, ±0.5 kcal/mol)**

bond	radicals formed	bond dissociation enthalpy (kcal/mol)
C-C	[c]1ccc2cc[nH]c2c1 + [CH]1CC1	112.4
C-H	[c]1cc2ccc(C3CC3)cc2[nH]1 + [H] (hydrogen atom)	119.1
C-H	[c]1c[nH]c2cc(C3CC3)ccc12 + [H] (hydrogen atom)	119.8
C-H	[c]1cc(C2CC2)cc2[nH]ccc12 + [H] (hydrogen atom)	112.8
C-H	[c]1cc2cc[nH]c2cc1C1CC1 + [H] (hydrogen atom)	112.3
C-H	c1cc2ccc([C]3CC3)cc2[nH]1 + [H] (hydrogen atom)	96.7
C-H	[CH]1CC1c1ccc2cc[nH]c2c1 + [H] (hydrogen atom)	107.9
C-H	[c]1c(C2CC2)ccc2cc[nH]c12 + [H] (hydrogen atom)	113.3
N-H	C1=Cc2ccc(C3CC3)cc2[N]1 + [H] (hydrogen atom)	90.7